Conformers, computed (gas phase, atoms numbered as in the SMILES, hydrogens last, from a machine-learned potential, ±0.4 kJ/mol)

CCO[C@]12COO[C@H]1C[C@@](C=O)(NC(C)=O)CN2

| conformer | shape | energy above the lowest (kJ/mol) |
| --- | --- | --- |
| 1 | C1-C2-O3-C4 68°; C2-O3-C4-C5 -81°; C9-C10-C11-O12 119°; C9-C10-N13-C14 70°; C10-N13-C14-C15 179°; hydrogen bond N18-H···O16 2.16 Å | 0.0 |
| 2 | C1-C2-O3-C4 -161°; C2-O3-C4-C5 68°; C9-C10-C11-O12 -34°; C9-C10-N13-C14 -69°; C10-N13-C14-C15 170°; O3 on C4 axial; C5 on C4 equatorial; O7 on C8 axial; C11 on C10 equatorial; N13 on C10 axial | 1.1 |
| 3 | C1-C2-O3-C4 176°; C2-O3-C4-C5 -69°; C9-C10-C11-O12 -35°; C9-C10-N13-C14 -71°; C10-N13-C14-C15 169° | 5.0 |
| 4 | C1-C2-O3-C4 -110°; C2-O3-C4-C5 -67°; C9-C10-C11-O12 -33°; C9-C10-N13-C14 -70°; C10-N13-C14-C15 166°; O3 on C4 axial; C5 on C4 equatorial; O7 on C8 axial; C11 on C10 equatorial; N13 on C10 axial | 8.2 |
| 5 | C1-C2-O3-C4 154°; C2-O3-C4-C5 41°; C9-C10-C11-O12 -33°; C9-C10-N13-C14 -72°; C10-N13-C14-C15 173° | 12.7 |

CCO[C@]12COO[C@@H]1C[C@@](C=O)(NC(C)=O)CN2

| conformer | shape | energy above the lowest (kJ/mol) |
| --- | --- | --- |
| 1 | C1-C2-O3-C4 174°; C2-O3-C4-C5 -77°; C9-C10-C11-O12 -36°; C9-C10-N13-C14 -69°; C10-N13-C14-C15 171°; O3 on C4 axial; C5 on C4 equatorial; O7 on C8 equatorial; C11 on C10 equatorial; N13 on C10 axial | 0.0 |
| 2 | C1-C2-O3-C4 112°; C2-O3-C4-C5 39°; C9-C10-C11-O12 -34°; C9-C10-N13-C14 -71°; C10-N13-C14-C15 176°; O3 on C4 axial; C5 on C4 equatorial; O7 on C8 equatorial; C11 on C10 equatorial; N13 on C10 axial | 2.0 |
| 3 | C1-C2-O3-C4 -165°; C2-O3-C4-C5 49°; C9-C10-C11-O12 -175°; C9-C10-N13-C14 -76°; C10-N13-C14-C15 -179°; O3 on C4 axial; C5 on C4 equatorial; O7 on C8 equatorial; C11 on C10 equatorial; N13 on C10 axial | 2.5 |
| 4 | C1-C2-O3-C4 -172°; C2-O3-C4-C5 42°; C9-C10-C11-O12 114°; C9-C10-N13-C14 87°; C10-N13-C14-C15 179°; O3 on C4 axial; C5 on C4 equatorial; O7 on C8 equatorial; C11 on C10 equatorial; N13 on C10 axial; hydrogen bond N13-H···O12 2.10 Å; hydrogen bond N18-H···O16 2.04 Å | 5.6 |
| 5 | C1-C2-O3-C4 180°; C2-O3-C4-C5 38°; C9-C10-C11-O12 124°; C9-C10-N13-C14 56°; C10-N13-C14-C15 179° | 9.3 |

C#CCC(=O)c1cccc(C)c1

| conformer | shape | energy above the lowest (kJ/mol) |
| --- | --- | --- |
| 1 | C2-C3-C4-O5 -113°; C3-C4-C6-C7 1° | 0.0 |
| 2 | C2-C3-C4-O5 -113°; C3-C4-C6-C7 -179° | 0.3 |
| 3 | C2-C3-C4-O5 0°; C3-C4-C6-C7 0° | 3.5 |
| 4 | C2-C3-C4-O5 -1°; C3-C4-C6-C7 -180° | 4.2 |

O=[N+]([O-])c1cc(S)n[nH]1

| conformer | shape | energy above the lowest (kJ/mol) |
| --- | --- | --- |
| 1 | O1-N2-C4-C5 1°; C5-C6-S7-H11 -179° | 0.0 |
| 2 | O1-N2-C4-C5 -180°; C5-C6-S7-H11 -1° | 3.2 |

COC(O)(O)CC1CC1

| conformer | shape | energy above the lowest (kJ/mol) |
| --- | --- | --- |
| 1 | C1-O2-C3-O4 56°; O2-C3-O4-H13 -117°; O2-C3-O5-H14 -71°; O2-C3-C6-C7 61°; C3-C6-C7-C8 85° | 0.0 |
| 2 | C1-O2-C3-O4 -62°; O2-C3-O4-H13 -69°; O2-C3-O5-H14 -42°; O2-C3-C6-C7 53°; C3-C6-C7-C8 83° | 2.0 |
| 3 | C1-O2-C3-O4 61°; O2-C3-O4-H13 160°; O2-C3-O5-H14 88°; O2-C3-C6-C7 -174°; C3-C6-C7-C8 87° | 2.9 |
| 4 | C1-O2-C3-O4 -52°; O2-C3-O4-H13 171°; O2-C3-O5-H14 52°; O2-C3-C6-C7 179°; C3-C6-C7-C8 87° | 3.4 |
| 5 | C1-O2-C3-O4 -178°; O2-C3-O4-H13 -8°; O2-C3-O5-H14 -73°; O2-C3-C6-C7 174°; C3-C6-C7-C8 -156° | 7.5 |

FC(F)(F)C/C=N/Cc1ccccc1

| conformer | shape | energy above the lowest (kJ/mol) |
| --- | --- | --- |
| 1 | F1-C2-C5-C6 -180°; C2-C5-C6-N7 -126°; C6-N7-C8-C9 120°; N7-C8-C9-C10 56° | 0.0 |
| 2 | F1-C2-C5-C6 -179°; C2-C5-C6-N7 -126°; C6-N7-C8-C9 121°; N7-C8-C9-C10 -130° | 0.0 |
| 3 | F1-C2-C5-C6 -179°; C2-C5-C6-N7 -125°; C6-N7-C8-C9 -124°; N7-C8-C9-C10 -46° | 0.7 |
| 4 | F1-C2-C5-C6 -60°; C2-C5-C6-N7 124°; C6-N7-C8-C9 123°; N7-C8-C9-C10 -2° | 1.2 |